**Isomers (computed, isolated molecules, 298.15 K)**

**C11H9NS2 (±3 kJ/mol)**

isomer	enthalpy above the lowest of these (kJ/mol)
C#CCSSCc1ccc(C#N)cc1	95.9
S=C(Cc1cccs1)c1ccncc1	0.0

**C9H12O2 (±0.9 kJ/mol)**

isomer	enthalpy above the lowest of these (kJ/mol)
C=C(/C=C\C(=O)O)C1CCC1	29.0
C=C(/C=C/C(=O)O)C1CCC1	0.0

**C8H10O4S (±2 kJ/mol)**

isomer	enthalpy above the lowest of these (kJ/mol)
C=C/C=C(/C(=O)S(C)(=O)=O)[C@H]1CO1	237.9
C#CCC(=O)O[C@H](C=C)S(C)(=O)=O	208.5
C#CCCC(=O)C(=O)CS(C)(=O)=O	186.7
C=C/C=C(\C(=O)C(=O)OC)[S@](C)=O	160.4
C[S@](=O)[C@H](O)C(=O)Cc1ccco1	101.2
CS(=O)(=O)/C=C/C=C/C=C/C(=O)O	60.0
C[S@](=O)C[C@@H](C(=O)O)c1ccco1	31.4
COCOC(=O)OCc1cccs1	0.0